Distorted molecules: calculated positions (Å) and forces (eV/Å, ±0.009); atoms in the order of the SMILES, hydrogens last

C#C/C=C(\C)[C@@H]1CO1:

Energy above the relaxed shape: 0.30 eV

atom  x (Å)  y (Å)  z (Å)  Fx (eV/Å)  Fy (eV/Å)  Fz (eV/Å)
C1    -1.97  1.19   -2.57  -2.54      2.68       -2.94
C2    -1.36  0.50   -1.84  2.05       -2.27      2.46
C3    -0.61  -0.37  -0.98  0.27       0.30       0.46
C4    -0.15  -0.04  0.25   -1.21      0.94       -0.89
C5    -0.45  1.30   0.89   -0.14      0.14       -0.31
C6    0.60   -0.97  1.08   1.79       -0.46      -3.05
C7    2.01   -1.28  0.70   0.01       0.39       -1.47
O8    0.96   -2.23  0.49   -0.07      0.53       0.49
H9    -2.57  1.81   -3.26  0.77       -0.73      0.85
H10   -0.37  -1.36  -1.32  -0.05      -0.27      -0.30
H11   0.47   1.83   1.13   -0.01      -0.05      0.18
H12   -1.05  1.95   0.24   0.23       -0.39      0.08
H13   -1.04  1.14   1.79   0.12       0.08       0.17
H14   0.36   -0.97  2.07   -0.60      -0.33      2.61
H15   2.42   -0.82  -0.27  -0.64      -0.62      1.66
H16   2.73   -1.57  1.46   0.04       0.07       -0.01

FC/C(=C\CCl)C1CC1:

Energy above the relaxed shape: 0.26 eV

atom  x (Å)  y (Å)  z (Å)  Fx (eV/Å)  Fy (eV/Å)  Fz (eV/Å)
F1    0.86   -1.18  2.23   4.33       -1.96      2.28
C2    -0.19  -0.70  1.68   -3.35      1.38       -1.63
C3    0.19   0.00   0.41   -0.29      0.31       -0.30
C4    -0.06  1.30   0.18   0.03       -0.06      -0.04
C5    -0.72  2.25   1.11   0.00       0.00       -0.03
Cl6   -2.43  2.52   0.62   -0.01      0.01       0.00
C7    0.85   -0.88  -0.59  -0.02      0.01       0.04
C8    -0.02  -1.71  -1.51  -0.01      0.03       0.00
C9    0.82   -0.59  -2.06  0.00       0.00       0.00
H10   -0.68  -0.06  2.40   -0.36      0.19       -0.14
H11   -0.84  -1.55  1.45   -0.39      0.11       -0.19
H12   0.23   1.71   -0.78  0.02       0.02       0.00
H13   -0.25  3.22   1.07   0.00       0.01       0.00
H14   -0.75  1.91   2.14   0.00       -0.01      0.01
H15   1.73   -1.39  -0.22  0.02       -0.01      -0.02
H16   -1.09  -1.54  -1.45  0.01       -0.01      0.01
H17   0.27   -2.72  -1.71  0.01       -0.02      -0.01
H18   1.69   -0.84  -2.63  0.01       0.00       -0.01
H19   0.29   0.30   -2.39  0.00       0.00       0.00

C[C@@H]1C=CC2=CC=C[C@H]21:

Energy above the relaxed shape: 2.70 eV

atom  x (Å)  y (Å)  z (Å)  Fx (eV/Å)  Fy (eV/Å)  Fz (eV/Å)
C1    2.25   -0.83  -0.31  2.69       1.73       -0.05
C2    1.16   0.15   -0.45  -3.62      -0.06      2.33
C3    1.07   1.21   0.64   7.39       2.60       0.64
C4    0.00   1.45   1.35   -2.74      0.87       -0.92
C5    -0.96  0.67   0.66   -5.52      -3.36      -1.12
C6    -2.36  0.56   0.25   1.86       3.25       1.67
C7    -2.55  -0.53  -0.79  2.79       4.30       5.16
C8    -1.41  -1.08  -0.91  6.62       -3.93      -0.89
C9    -0.26  -0.50  0.05   -1.76      0.80       -4.04
H10   2.18   -1.57  -1.06  0.01       -0.99      -0.52
H11   3.24   -0.28  -0.47  -1.08      -0.80      0.08
H12   2.34   -1.24  0.69   -0.29      -0.29      0.13
H13   1.04   0.55   -1.45  0.08       0.31       -0.28
H14   2.09   1.80   0.95   -2.27      -1.43      -1.01
H15   -0.36  2.29   1.91   0.92       0.13       0.63
H16   -3.07  1.44   0.58   1.09       -2.24      -0.95
H17   -3.37  -0.63  -1.27  -5.38      -1.06      -3.09
H18   -1.09  -1.99  -1.54  -0.89      1.49       0.76
H19   0.08   -1.24  0.71   0.10       -1.32      1.47